Reaction thermochemistry (calculated, gas phase, 298.15 K, machine-learned potential, ±0.9 kcal/mol)

reaction	type	ΔH (kcal/mol)
CC(=O)NC1CNCCC1(C)C(N)NO + chlorine, ClCl -> CC(=O)NC1(Cl)CNCCC1(C)C(N)NO + hydrogen chloride, Cl	chlorination of a saturated carbon	-27.2
CC(=O)NC1CNCCC1(C)C(N)NO + methane, C -> CC(=O)NC1CNCCC1(C)C + NCNO	exchange of groups with methane	6.3